**Computed bond strengths (isolated molecules, 298.15 K, machine-learned potential, ±0.4 kcal/mol)**

FCCC1CO1

bond	radicals formed	bond dissociation enthalpy (kcal/mol)
C-F	fluorine atom ([F]) + [CH2]CC1CO1	113.3
C-H	FCCC1[CH]O1 + hydrogen atom ([H])	103.7
C-H	FCC[C]1CO1 + hydrogen atom ([H])	102.8
C-H	F[CH]CC1CO1 + hydrogen atom ([H])	100.2
C-H	FC[CH]C1CO1 + hydrogen atom ([H])	98.1
C-C	[CH2]CF + [CH]1CO1	97.1
C-C	[CH2]F + [CH2]C1CO1	89.9

FCCCC1CC1

bond	radicals formed	bond dissociation enthalpy (kcal/mol)
C-F	fluorine atom ([F]) + [CH2]CCC1CC1	113.3
C-H	FCCCC1[CH]C1 + hydrogen atom ([H])	108.8
C-H	FCCC[C]1CC1 + hydrogen atom ([H])	106.2
C-H	FC[CH]CC1CC1 + hydrogen atom ([H])	100.0
C-H	F[CH]CCC1CC1 + hydrogen atom ([H])	99.6
C-C	[CH2]CCF + [CH]1CC1	98.5
C-H	FCC[CH]C1CC1 + hydrogen atom ([H])	97.3
C-C	[CH2]F + [CH2]CC1CC1	92.1
C-C	[CH2]CF + [CH2]C1CC1	87.5

FCCCC1CCC1

bond	radicals formed	bond dissociation enthalpy (kcal/mol)
C-F	fluorine atom ([F]) + [CH2]CCC1CCC1	113.2
C-H	FCCCC1[CH]CC1 + hydrogen atom ([H])	100.4
C-H	FC[CH]CC1CCC1 + hydrogen atom ([H])	100.0
C-H	FCCCC1C[CH]C1 + hydrogen atom ([H])	100.0
C-H	F[CH]CCC1CCC1 + hydrogen atom ([H])	99.5
C-H	FCC[CH]C1CCC1 + hydrogen atom ([H])	98.7
C-H	FCCC[C]1CCC1 + hydrogen atom ([H])	98.5
C-C	[CH2]F + [CH2]CC1CCC1	92.0
C-C	[CH2]CCF + [CH]1CCC1	90.4
C-C	[CH2]CF + [CH2]C1CCC1	89.4

FCCCC1CO1

bond	radicals formed	bond dissociation enthalpy (kcal/mol)
C-F	fluorine atom ([F]) + [CH2]CCC1CO1	113.4
C-H	FCCCC1[CH]O1 + hydrogen atom ([H])	103.9
C-H	FCCC[C]1CO1 + hydrogen atom ([H])	102.6
C-H	FC[CH]CC1CO1 + hydrogen atom ([H])	100.6
C-H	F[CH]CCC1CO1 + hydrogen atom ([H])	99.7
C-H	FCC[CH]C1CO1 + hydrogen atom ([H])	97.8
C-C	[CH2]CCF + [CH]1CO1	96.5
C-C	[CH2]F + [CH2]CC1CO1	92.5
C-C	[CH2]CF + [CH2]C1CO1	88.5

FCCCS

bond	radicals formed	bond dissociation enthalpy (kcal/mol)
C-F	fluorine atom ([F]) + [CH2]CCS	113.2
C-H	F[CH]CCS + hydrogen atom ([H])	99.8
C-H	FC[CH]CS + hydrogen atom ([H])	99.3
C-H	FCC[CH]S + hydrogen atom ([H])	94.3
C-C	[CH2]F + [CH2]CS	91.3
S-H	FCCC[S] + hydrogen atom ([H])	86.8
C-C	[CH2]CF + [CH2]S	84.4
C-S	[CH2]CCF + sulfanyl radical ([SH])	75.0

N#CCCB(O)O

bond	radicals formed	bond dissociation enthalpy (kcal/mol)
B-O	N#CCC[B]O + hydroxyl radical ([OH])	149.9
C-C	[C]#N + [CH2]CB(O)O	120.4
O-H	N#CCCB([O])O + hydrogen atom ([H])	115.8
C-B	[CH2]CC#N + O[B]O	105.2
C-H	N#CC[CH]B(O)O + hydrogen atom ([H])	95.7
C-H	N#C[CH]CB(O)O + hydrogen atom ([H])	91.6
C-C	[CH2]C#N + [CH2]B(O)O	79.4